Enthalpies of isomers of C6H9ClFN, calculated (gas phase, 298.15 K, ±0.19 kcal/mol)

{"isomer": "C=C[C@@H](F)N/C=C/CCl", "relative_enthalpy_kcal_per_mol": 0.2}
{"isomer": "C=C[C@@H](F)N/C=C\\CCl", "relative_enthalpy_kcal_per_mol": 0.0}